# Calculated conformers (isolated molecules, atoms numbered as in the SMILES, hydrogens last, ±0.1 kcal/mol)

## c1cc(Oc2cc3nnccc3cn2)c2cnncc2c1

conformer	shape	energy above the lowest (kcal/mol)
1	C2-C3-O4-C5 -111°; C3-O4-C5-C6 -174°	0.00
2	C2-C3-O4-C5 106°; C3-O4-C5-C6 -10°	1.08
3	C2-C3-O4-C5 -65°; C3-O4-C5-C6 -12°	1.53

## Cc1ccc(CNC(=O)CCN)cc1

conformer	shape	energy above the lowest (kcal/mol)
1	C4-C5-C6-N7 70°; C5-C6-N7-C8 -92°; C6-N7-C8-O9 -7°; N7-C8-C10-C11 -46°; C8-C10-C11-N12 72°; hydrogen bond N7-H···N12 2.04 Å	0.00
2	C4-C5-C6-N7 -105°; C5-C6-N7-C8 -89°; C6-N7-C8-O9 -6°; N7-C8-C10-C11 -43°; C8-C10-C11-N12 72°; hydrogen bond N7-H···N12 2.03 Å	0.00
3	C4-C5-C6-N7 -105°; C5-C6-N7-C8 -91°; C6-N7-C8-O9 -5°; N7-C8-C10-C11 28°; C8-C10-C11-N12 -68°; hydrogen bond N7-H···N12 2.03 Å	0.09
4	C4-C5-C6-N7 -68°; C5-C6-N7-C8 93°; C6-N7-C8-O9 5°; N7-C8-C10-C11 -168°; C8-C10-C11-N12 64°	1.04
5	C4-C5-C6-N7 -103°; C5-C6-N7-C8 -89°; C6-N7-C8-O9 -9°; N7-C8-C10-C11 166°; C8-C10-C11-N12 -64°	1.09

## O=C1N[C@H](O)[C@H]1B(O)O

conformer	shape	energy above the lowest (kcal/mol)
1	N3-C4-O5-H12 -53°; C4-C6-B7-O8 -52°; C6-B7-O8-H14 -180°; C6-B7-O9-H15 -5°; hydrogen bond O9-H···O1 2.16 Å	0.00
2	N3-C4-O5-H12 93°; C4-C6-B7-O8 -49°; C6-B7-O8-H14 -179°; C6-B7-O9-H15 -5°; hydrogen bond O9-H···O1 2.18 Å	1.25
3	N3-C4-O5-H12 -50°; C4-C6-B7-O8 -54°; C6-B7-O8-H14 -1°; C6-B7-O9-H15 -3°; hydrogen bond O9-H···O1 2.18 Å	2.42

## O=C(CC(F)(F)F)[C@H]1CC[C@H]2NCCCO[C@H]2CC1

conformer	shape	energy above the lowest (kcal/mol)
1	O1-C2-C3-C4 98°; C2-C3-C4-F5 -57°; O1-C2-C8-C9 -36°	0.00
2	O1-C2-C3-C4 -129°; C2-C3-C4-F5 -74°; O1-C2-C8-C9 -114°	0.40
3	O1-C2-C3-C4 -126°; C2-C3-C4-F5 -74°; O1-C2-C8-C9 -116°	0.66
4	O1-C2-C3-C4 -91°; C2-C3-C4-F5 59°; O1-C2-C8-C9 -112°	0.82
5	O1-C2-C3-C4 -15°; C2-C3-C4-F5 65°; O1-C2-C8-C9 -37°	0.94

## O=C(CC(F)(F)F)[C@@H]1CC[C@H]2NCCCO[C@H]2CC1

conformer	shape	energy above the lowest (kcal/mol)
1	O1-C2-C3-C4 13°; C2-C3-C4-F5 -65°; O1-C2-C8-C9 134°	0.00
2	O1-C2-C3-C4 -13°; C2-C3-C4-F5 64°; O1-C2-C8-C9 90°	0.04
3	O1-C2-C3-C4 125°; C2-C3-C4-F5 -47°; O1-C2-C8-C9 115°	0.10
4	O1-C2-C3-C4 -63°; C2-C3-C4-F5 -57°; O1-C2-C8-C9 120°	0.25
5	O1-C2-C3-C4 6°; C2-C3-C4-F5 60°; O1-C2-C8-C9 39°	0.62

## C/C(=C/c1ccncc1)CC(=O)O

conformer	shape	energy above the lowest (kcal/mol)
1	C2-C3-C4-C5 -48°; C1-C2-C10-C11 -75°; C2-C10-C11-O12 -20°; C10-C11-O13-H24 178°	0.00
2	C2-C3-C4-C5 139°; C1-C2-C10-C11 -75°; C2-C10-C11-O12 -84°; C10-C11-O13-H24 -178°	0.13
3	C2-C3-C4-C5 -138°; C1-C2-C10-C11 67°; C2-C10-C11-O12 -92°; C10-C11-O13-H24 -178°	0.44